Computed enthalpies of isomers (gas phase, 298.15 K)

C6H13N2OP (±0.2 kcal/mol):

isomer: ΔH relative to the lowest isomer listed (kcal/mol)
- C/N=C(/CP(C)C)C(N)=O: 5.0
- C/N=C(\CP(C)C)C(N)=O: 0.0

C15H29BN2O2S (±0.3 kcal/mol):

- OB(O)N1C[C@@H]2CSCC[C@H]2CN(CC2CCCCC2)C1: 0.0
- OB(O)N1C[C@@H]2CSCC[C@@H]2CN(CC2CCCCC2)C1: 1.0

C11H16O (±0.2 kcal/mol):

- C#CC[C@@H]1CC[C@@H](CC(C)=O)C1: 0.3
- C#CC[C@@H]1CC[C@H](CC(C)=O)C1: 0.0

C12H13F3S (±0.3 kcal/mol):

- CS[C@@H]1CC[C@H]1c1ccc(C(F)(F)F)cc1: 0.0
- CS[C@@H]1CC[C@@H]1c1ccc(C(F)(F)F)cc1: 0.9

C4H4ClN3OS2 (±0.2 kcal/mol):

- O/N=C\[C@@H](Cl)Sc1nncs1: 0.4
- O/N=C/[C@@H](Cl)Sc1nncs1: 0.0

C12H15N (±0.6 kcal/mol):

- Nc1ccc(/C=C/C2CCC2)cc1: 0.0
- Cc1ccc(C/N=C/C2CC2)cc1: 5.4
- Cc1ccc(/C=N/CC2CC2)cc1: 3.2
- C=CCN/C=C\Cc1ccccc1: 5.7

C11H13FN4O4 (±0.3 kcal/mol):

- O=C(O)c1ccnc(CO[C@@]2(F)CNC[C@H]2/C=N/O)n1: 1.7
- O=C(O)c1ccnc(CO[C@@]2(F)CNC[C@@H]2/C=N\O)n1: 0.0
- O=C(O)c1ccnc(CO[C@@]2(F)CNC[C@H]2/C=N\O)n1: 2.7
- O=C(O)c1ccnc(CO[C@@]2(F)CNC[C@@H]2/C=N/O)n1: 1.5

C5H8BNO3 (±0.2 kcal/mol):

- OB(O)/N=C/C=C/[C@@H]1CO1: 0.0
- OB(O)/N=C\C=C/[C@@H]1CO1: 3.2
- OB(O)/N=C\C=C\[C@@H]1CO1: 0.9
- OB(O)/N=C/C=C\[C@@H]1CO1: 2.2